## Enthalpies of isomers of C9H13F5OS, computed (isolated molecules, 298.15 K, machine-learned potential, ±0.011 eV)

{"isomer": "CS[C@@]1(F)CC[C@@H](F)[C@H](C(F)(F)F)CCO1", "enthalpy_above_the_lowest_of_these_ev": 0.152}
{"isomer": "CS[C@@]1(F)CC[C@H](F)[C@@H](C(F)(F)F)CCO1", "enthalpy_above_the_lowest_of_these_ev": 0.077}
{"isomer": "CS[C@@]1(F)CC[C@@H](F)[C@@H](C(F)(F)F)CCO1", "enthalpy_above_the_lowest_of_these_ev": 0.014}
{"isomer": "CS[C@@]1(F)CC[C@H](F)[C@H](C(F)(F)F)CCO1", "enthalpy_above_the_lowest_of_these_ev": 0.000}